Enthalpies of isomers, calculated (gas phase, 298.15 K)

**C8H13NO (±0.009 eV)**

isomer	ΔH relative to the lowest isomer listed (eV)
O/N=C/[C@@H]1C[C@H]2CCC[C@H]21	0.000
O/N=C/[C@@H]1C[C@@H]2CCC[C@@H]21	0.106
O/N=C/[C@@H]1C[C@@H]2CCC[C@H]21	0.889
O/N=C/[C@@H]1C[C@H]2CCC[C@@H]21	0.948

**C15H19ClO (±0.012 eV)**

isomer	ΔH relative to the lowest isomer listed (eV)
CC(C)(C)[C@@H]1CC[C@H](c2ccc(Cl)cc2)C1=O	0.000
CC(C)(C)[C@@H]1CC[C@@H](c2ccc(Cl)cc2)C1=O	0.002

**C13H16N2O2 (±0.012 eV)**

isomer	ΔH relative to the lowest isomer listed (eV)
CO/C(Cc1ccc(OC)cc1)=N/CCC#N	0.000
CO/C(Cc1ccc(OC)cc1)=N\CCC#N	0.162

**C5H10N2O2 (±0.018 eV)**

isomer	ΔH relative to the lowest isomer listed (eV)
NC[N@@]1C[C@@H]1CC(=O)O	0.000
CN(C)[C@@H]1CN1C(=O)O	0.318
COC[C@@H]1CN1C(N)=O	0.367
COC(=O)N1C[C@@H]1CN	0.376
CC(=O)N[N@@]1C[C@@H]1CO	1.128
CN(C)[N@@]1C[C@H]1C(=O)O	1.177
N[C@@H]1CC[C@@H]([N+](=O)[O-])C1	1.857
N[C@@H]1CCC[C@@H]1[N+](=O)[O-]	1.890
N[C@@H]1CCC[C@H]1ON=O	1.958
O=[N+]([O-])NC1CCCC1	2.484
CC(C)[N@@]1C[C@@H]1[N+](=O)[O-]	3.158
CN(C)[C@@H]1C[C@H]1[N+](=O)[O-]	3.301

**C3H4N4O (±0.016 eV)**

isomer	ΔH relative to the lowest isomer listed (eV)
NC(=O)c1nc[nH]n1	0.000
NC(=O)c1cn[nH]n1	0.491
NC(=O)c1c[nH]nn1	0.565
Nc1nc(C=O)n[nH]1	0.675
NC(=O)c1cnn[nH]1	0.677
CC(=O)c1nnn[nH]1	1.573
O/N=C\c1nc[nH]n1	2.205
O=CCn1cnnn1	2.225
O/N=C\c1cnn[nH]1	2.814
ONc1ccnnn1	3.687

**C8H7NO2S (±0.02 eV)**

isomer	ΔH relative to the lowest isomer listed (eV)
CSc1cccc(O)c1OC#N	0.000
C#Cc1ccnc(S(C)(=O)=O)c1	0.940
C#Cc1cc(S(C)(=O)=O)ccn1	1.014
C#Cc1cccnc1S(C)(=O)=O	1.060